## Heats of reaction (computed, isolated molecules, 298.15 K, machine-learned potential, ±0.03 eV)

| reaction | type | ΔH (eV) |
| --- | --- | --- |
| methylamine (CN) + Cc1ncc(N)cn1 ⇌ NCc1ncc(N)cn1 + methane (C) | reverse of the exchange of groups with methane | -0.187 |
| Nc1cnc(C(N)Cl)nc1 + hydrogen chloride (Cl) ⇌ NCc1ncc(N)cn1 + chlorine (ClCl) | reverse of the chlorination of a saturated carbon | 1.499 |
| NCc1ncc(O)c(Cl)n1 + hydrogen chloride (Cl) ⇌ NCc1ncc(O)cn1 + chlorine (ClCl) | reverse of the chlorination of the aromatic ring | 1.421 |
| NCc1ncc(O)c([N+](=O)[O-])n1 + water (O) ⇌ NCc1ncc(O)cn1 + nitric acid (O[N+](=O)[O-]) | reverse of the nitration of the aromatic ring with nitric acid | 1.358 |
| Nc1cnc(Br)nc1Cl + hydrogen chloride (Cl) ⇌ Nc1cnc(Br)nc1 + chlorine (ClCl) | reverse of the chlorination of the aromatic ring | 1.372 |
| Nc1cnc(Cl)nc1 + hydrogen bromide (Br) ⇌ Nc1cnc(Br)nc1 + hydrogen chloride (Cl) | reverse of the exchange of bromine for chlorine | -0.012 |
| Nc1cnc(F)nc1[N+](=O)[O-] + water (O) ⇌ Nc1cnc(F)nc1 + nitric acid (O[N+](=O)[O-]) | reverse of the nitration of the aromatic ring with nitric acid | 1.194 |
| Nc1cnc(F)nc1Cl + hydrogen chloride (Cl) ⇌ Nc1cnc(F)nc1 + chlorine (ClCl) | reverse of the chlorination of the aromatic ring | 1.364 |